**Computed acidities (gas phase, 298.15 K, ±0.5 kcal/mol)**

CCCCC(Cl)CN

ion formed: atom; deprotonation enthalpy (kcal/mol)
CCCCC(Cl)C[NH-]: N; 385.2

C=Cc1cnc(S)nc1

C=Cc1cnc([S-])nc1: S; 336.4